Calculated deprotonation enthalpies (isolated molecules, 298.15 K, machine-learned potential, ±0.5 kcal/mol):

O=CN1CCOC(S)C1

{"ion_formed": "O=CN1CCOC([S-])C1", "atom": "S", "deprotonation_enthalpy_kcal_per_mol": 339.4}

O=[N+]([O-])C1CNCCO1

{"ion_formed": "O=[N+]([O-])[C-]1CNCCO1", "atom": "C", "deprotonation_enthalpy_kcal_per_mol": 357.5}
{"ion_formed": "O=[N+]([O-])C1C[N-]CCO1", "atom": "N", "deprotonation_enthalpy_kcal_per_mol": 372.2}

OC1CN(Cl)CCO1

{"ion_formed": "[O-]C1CN(Cl)CCO1", "atom": "O", "deprotonation_enthalpy_kcal_per_mol": 356.9}